Electron affinities of radicals (computed, isolated molecules, 298.15 K, ±2 kJ/mol):

radical	anion	electron affinity (kJ/mol)
[O]CCC1CCCC1	[O-]CCC1CCCC1	181
[C]#CC1CCC(N)CC1	[C-]#CC1CCC(N)CC1	290
C#CC1CCC([NH])CC1	C#CC1CCC([NH-])CC1	96
[C]#CC1CCCCC1	[C-]#CC1CCCCC1	282
CC1CCC(C[O])CC1	CC1CCC(C[O-])CC1	183
CCC1CCC([S])CC1	CCC1CCC([S-])CC1	204